## Enthalpies of isomers (calculated, isolated molecules, 298.15 K)

### C4H9N3O3 (±0.5 kcal/mol)

{"isomer": "CN(C)[C@H](C[N+](=O)[O-])N=O", "relative_enthalpy_kcal_per_mol": 162.9}
{"isomer": "O=[N+]([O-])N1CCN(O)CC1", "relative_enthalpy_kcal_per_mol": 147.2}
{"isomer": "N[C@H]1CO[C@@H](N[N+](=O)[O-])C1", "relative_enthalpy_kcal_per_mol": 113.4}
{"isomer": "CC(=O)NCN(C)[N+](=O)[O-]", "relative_enthalpy_kcal_per_mol": 98.8}
{"isomer": "CC(=O)NCNC[N+](=O)[O-]", "relative_enthalpy_kcal_per_mol": 86.7}
{"isomer": "CCNC(=O)NC[N+](=O)[O-]", "relative_enthalpy_kcal_per_mol": 79.9}
{"isomer": "NCOC(=O)[C@H](N)C(N)=O", "relative_enthalpy_kcal_per_mol": 16.5}
{"isomer": "NC(N)C(=O)NCC(=O)O", "relative_enthalpy_kcal_per_mol": 12.2}
{"isomer": "NCNC(=O)NCC(=O)O", "relative_enthalpy_kcal_per_mol": 8.7}
{"isomer": "NCOC(=O)NCC(N)=O", "relative_enthalpy_kcal_per_mol": 8.2}
{"isomer": "NC(=O)CNC(=O)NCO", "relative_enthalpy_kcal_per_mol": 6.6}
{"isomer": "NC(=O)NC(=O)NCCO", "relative_enthalpy_kcal_per_mol": 0.0}

### C5H10N2O (±0.4 kcal/mol)

{"isomer": "C=CCNC(=O)CN", "relative_enthalpy_kcal_per_mol": 7.8}
{"isomer": "N[C@H]1CCN(C=O)C1", "relative_enthalpy_kcal_per_mol": 0.0}

### C4H7N3O2 (±0.4 kcal/mol)

{"isomer": "N#CCOC(=O)C(N)N", "relative_enthalpy_kcal_per_mol": 35.7}
{"isomer": "N#C[C@H](N)C(=O)OCN", "relative_enthalpy_kcal_per_mol": 32.2}
{"isomer": "N#C[C@H](N)C(=O)NCO", "relative_enthalpy_kcal_per_mol": 29.2}
{"isomer": "N#CCOC(=O)NCN", "relative_enthalpy_kcal_per_mol": 26.3}
{"isomer": "N#CCNC(=O)[C@H](N)O", "relative_enthalpy_kcal_per_mol": 24.9}
{"isomer": "N#CCNC(=O)OCN", "relative_enthalpy_kcal_per_mol": 23.5}
{"isomer": "N#CCNC(=O)NCO", "relative_enthalpy_kcal_per_mol": 22.4}
{"isomer": "C=CNC(=O)NC(N)=O", "relative_enthalpy_kcal_per_mol": 0.0}

### C19H26OS (±0.9 kcal/mol)

{"isomer": "O=C(C[C@H]1CCC[C@H]2CSCCC[C@@H]2C1)c1ccccc1", "relative_enthalpy_kcal_per_mol": 1.3}
{"isomer": "O=C(Cc1ccccc1)[C@H]1CCC[C@H]2CCCSCC[C@@H]21", "relative_enthalpy_kcal_per_mol": 0.0}

### C4H8N2O2S (±0.19 kcal/mol)

{"isomer": "CSC/C=N\\C[N+](=O)[O-]", "relative_enthalpy_kcal_per_mol": 4.2}
{"isomer": "CSC/C=N/C[N+](=O)[O-]", "relative_enthalpy_kcal_per_mol": 0.0}

### C8H14O4S (±0.2 kcal/mol)

{"isomer": "C=CO[C@H](/C=C/CCO)S(C)(=O)=O", "relative_enthalpy_kcal_per_mol": 0.3}
{"isomer": "C=CO[C@H](/C=C\\CCO)S(C)(=O)=O", "relative_enthalpy_kcal_per_mol": 0.0}

### C19H19NO3 (±0.3 kcal/mol)

{"isomer": "O=C(c1cc2c([nH]1)CC2)c1cocc1C(=O)[C@H]1CC[C@@H]2C[C@@H]2C1", "relative_enthalpy_kcal_per_mol": 0.7}
{"isomer": "O=C(c1cc2c([nH]1)CC2)c1cocc1C(=O)[C@H]1CC[C@H]2C[C@H]2C1", "relative_enthalpy_kcal_per_mol": 0.0}

### C6H8O4S (±0.5 kcal/mol)

{"isomer": "C[S@](=O)CC(=O)C(=O)CC=O", "relative_enthalpy_kcal_per_mol": 48.7}
{"isomer": "CC(=O)OCC(=O)SCC=O", "relative_enthalpy_kcal_per_mol": 14.7}
{"isomer": "CS/C(O)=C/C(=O)CC(=O)O", "relative_enthalpy_kcal_per_mol": 3.8}
{"isomer": "CSC(=O)CC(=O)OC(C)=O", "relative_enthalpy_kcal_per_mol": 0.0}